## Conformers (computed, gas phase, atoms numbered as in the SMILES, hydrogens last, ±0.004 eV)

### [N-]=[N+]=CCCCC1CC1

| conformer | shape | ΔE (eV) |
| --- | --- | --- |
| 1 | N2-C3-C4-C5 -118°; C3-C4-C5-C6 66°; C4-C5-C6-C7 65°; C5-C6-C7-C8 -166° | 0.000 |
| 2 | N2-C3-C4-C5 -25°; C3-C4-C5-C6 -64°; C4-C5-C6-C7 177°; C5-C6-C7-C8 -153° | 0.002 |
| 3 | N2-C3-C4-C5 -98°; C3-C4-C5-C6 65°; C4-C5-C6-C7 -178°; C5-C6-C7-C8 154° | 0.006 |
| 4 | N2-C3-C4-C5 -102°; C3-C4-C5-C6 59°; C4-C5-C6-C7 60°; C5-C6-C7-C8 149° | 0.014 |
| 5 | N2-C3-C4-C5 -109°; C3-C4-C5-C6 -179°; C4-C5-C6-C7 179°; C5-C6-C7-C8 -154° | 0.021 |

### [N-]=[N+]=NC(=O)CCCCl

| conformer | shape | ΔE (eV) |
| --- | --- | --- |
| 1 | N2-N3-C4-O5 0°; N3-C4-C6-C7 175°; C4-C6-C7-C8 -67°; C6-C7-C8-Cl9 -62° | 0.000 |
| 2 | N2-N3-C4-O5 0°; N3-C4-C6-C7 178°; C4-C6-C7-C8 177°; C6-C7-C8-Cl9 63° | 0.032 |
| 3 | N2-N3-C4-O5 0°; N3-C4-C6-C7 -177°; C4-C6-C7-C8 70°; C6-C7-C8-Cl9 178° | 0.052 |
| 4 | N2-N3-C4-O5 0°; N3-C4-C6-C7 180°; C4-C6-C7-C8 180°; C6-C7-C8-Cl9 180° | 0.072 |

15
[N-]=[N+]=NC(=O)CCCCl conformer 1, 0.000 eV
N -1.3563 -0.3774 4.1006
N -1.1790 -0.7009 3.0406
N -1.0486 -1.1389 1.8758
C -0.1370 -0.3526 1.1153
O 0.4296 0.6176 1.5548
C 0.0235 -0.9032 -0.2736
C 0.8888 -0.0263 -1.1615
C 0.2666 1.3150 -1.4931
Cl -1.2598 1.1176 -2.4118
H 0.4534 -1.9014 -0.1735
H -0.9702 -1.0433 -0.7005
H 1.8404 0.1705 -0.6647
H 1.1010 -0.5594 -2.0876
H 0.0228 1.8775 -0.5983
H 0.9247 1.9051 -2.1226

15
[N-]=[N+]=NC(=O)CCCCl conformer 2, 0.032 eV
N -3.2727 -0.8589 3.1970
N -2.2810 -0.8051 2.6735
N -1.1344 -0.7951 2.1742
C -1.1196 -0.1736 0.8913
O -2.1018 0.2818 0.3619
C 0.2659 -0.1659 0.3138
C 0.3065 0.4543 -1.0696
C 1.7077 0.5344 -1.6339
Cl 2.4224 -1.0910 -1.8651
H 0.9109 0.3729 1.0125
H 0.6323 -1.1933 0.3009
H -0.3319 -0.1099 -1.7483
H -0.0975 1.4674 -1.0284
H 1.7129 1.0099 -2.6093
H 2.3804 1.0722 -0.9705

15
[N-]=[N+]=NC(=O)CCCCl conformer 3, 0.052 eV
N -3.9950 -1.7730 -0.0727
N -2.9048 -1.6892 -0.3253
N -1.6935 -1.6942 -0.6409
C -1.0630 -0.4543 -0.3343
O -1.6385 0.4791 0.1663
C 0.3883 -0.4772 -0.7290
C 1.1344 0.7927 -0.3481
C 1.3156 0.9142 1.1508
Cl 2.2533 2.3793 1.5524
H 0.8429 -1.3657 -0.2859
H 0.4209 -0.6355 -1.8085
H 0.5933 1.6638 -0.7145
H 2.1136 0.7871 -0.8256
H 0.3621 1.0024 1.6609
H 1.8705 0.0705 1.5544

15
[N-]=[N+]=NC(=O)CCCCl conformer 4, 0.072 eV
N 1.0712 -0.9699 4.4452
N 0.4837 -0.8401 3.4978
N -0.2548 -0.7280 2.4939
C 0.4682 -0.2652 1.3552
O 1.6455 -0.0136 1.3703
C -0.4359 -0.1411 0.1610
C 0.2989 0.3606 -1.0704
C -0.6507 0.4623 -2.2441
Cl 0.1946 1.0510 -3.7009
H -0.8883 -1.1206 -0.0111
H -1.2578 0.5227 0.4388
H 0.7422 1.3349 -0.8700
H 1.1187 -0.3126 -1.3165
H -1.4580 1.1635 -2.0482
H -1.0773 -0.5039 -2.5009

### [N-]=[N+]=NC(=O)CCC[N+](=O)[O-]

| conformer | shape | ΔE (eV) |
| --- | --- | --- |
| 1 | N2-N3-C4-O5 1°; N3-C4-C6-C7 173°; C4-C6-C7-C8 -66°; C6-C7-C8-N9 -59°; C7-C8-N9-O10 100° | 0.000 |
| 2 | N2-N3-C4-O5 1°; N3-C4-C6-C7 -177°; C4-C6-C7-C8 -176°; C6-C7-C8-N9 -60°; C7-C8-N9-O10 -60° | 0.047 |
| 3 | N2-N3-C4-O5 0°; N3-C4-C6-C7 -178°; C4-C6-C7-C8 68°; C6-C7-C8-N9 173°; C7-C8-N9-O10 109° | 0.069 |
| 4 | N2-N3-C4-O5 0°; N3-C4-C6-C7 179°; C4-C6-C7-C8 180°; C6-C7-C8-N9 -180°; C7-C8-N9-O10 88° | 0.092 |
| 5 | N2-N3-C4-O5 0°; N3-C4-C6-C7 102°; C4-C6-C7-C8 175°; C6-C7-C8-N9 61°; C7-C8-N9-O10 -117° | 0.094 |

17
[N-]=[N+]=NC(=O)CCC[N+](=O)[O-] conformer 1, 0.000 eV
N -0.7641 3.5734 2.6950
N -0.9667 2.8614 1.8523
N -1.2470 2.1449 0.8639
C -0.6807 0.8485 0.9771
O -0.0221 0.4843 1.9205
C -1.0302 -0.0012 -0.2138
C -0.3156 -1.3429 -0.2097
C 1.1942 -1.2325 -0.3622
N 1.5006 -0.5428 -1.6492
O 1.7792 0.6471 -1.5985
O 1.4001 -1.1994 -2.6742
H -0.8198 0.5761 -1.1154
H -2.1116 -0.1474 -0.1981
H -0.5044 -1.8574 0.7314
H -0.7057 -1.9628 -1.0157
H 1.6409 -0.6355 0.4240
H 1.6528 -2.2139 -0.4273

17
[N-]=[N+]=NC(=O)CCC[N+](=O)[O-] conformer 2, 0.047 eV
N -2.7957 3.4261 -2.2737
N -2.3434 2.7451 -1.5053
N -1.8981 2.0353 -0.5748
C -0.9690 1.0687 -1.0486
O -0.6457 0.9601 -2.2044
C -0.4640 0.2085 0.0756
C 0.5886 -0.7774 -0.3998
C 1.0280 -1.7203 0.7024
N 1.6013 -0.9407 1.8437
O 2.5789 -0.2495 1.6045
O 1.0473 -1.0286 2.9285
H -1.3251 -0.3017 0.5137
H -0.0790 0.8689 0.8556
H 0.1916 -1.3778 -1.2173
H 1.4537 -0.2441 -0.7881
H 0.2068 -2.2928 1.1210
H 1.8238 -2.3796 0.3670

17
[N-]=[N+]=NC(=O)CCC[N+](=O)[O-] conformer 3, 0.069 eV
N -3.4430 2.9352 -1.4671
N -2.7858 2.0316 -1.5663
N -2.1163 0.9890 -1.7521
C -0.9925 0.9239 -0.8843
O -0.7218 1.7740 -0.0731
C -0.2004 -0.3323 -1.1266
C 0.9916 -0.4830 -0.1967
C 0.5637 -0.7184 1.2422
N 1.7722 -1.0148 2.0679
O 2.1368 -0.1702 2.8691
O 2.3285 -2.0844 1.8649
H 0.1259 -0.3088 -2.1676
H -0.8837 -1.1806 -1.0501
H 1.6115 0.4119 -0.2434
H 1.5917 -1.3307 -0.5231
H -0.0727 -1.5966 1.3256
H 0.0943 0.1541 1.6806

17
[N-]=[N+]=NC(=O)CCC[N+](=O)[O-] conformer 4, 0.092 eV
N -1.9371 -1.9705 4.3009
N -1.4546 -1.9239 3.2893
N -0.9104 -1.9803 2.1626
C -0.7173 -0.6862 1.6039
O -1.0403 0.3368 2.1503
C -0.0605 -0.7787 0.2539
C 0.1349 0.5887 -0.3753
C 0.8035 0.4528 -1.7317
N 0.9815 1.8123 -2.3190
O 2.0053 2.4133 -2.0332
O 0.0733 2.2459 -3.0106
H 0.8895 -1.3016 0.3846
H -0.6780 -1.4267 -0.3715
H -0.8270 1.0863 -0.4907
H 0.7485 1.2130 0.2727
H 0.1907 -0.1046 -2.4337
H 1.7980 0.0234 -1.6525

### [N-]=[N+]=NCCCC1CC1

| conformer | shape | ΔE (eV) |
| --- | --- | --- |
| 1 | N2-N3-C4-C5 176°; N3-C4-C5-C6 -61°; C4-C5-C6-C7 -61°; C5-C6-C7-C8 90° | 0.000 |
| 2 | N2-N3-C4-C5 -60°; N3-C4-C5-C6 -62°; C4-C5-C6-C7 177°; C5-C6-C7-C8 -83° | 0.002 |
| 3 | N2-N3-C4-C5 -178°; N3-C4-C5-C6 63°; C4-C5-C6-C7 180°; C5-C6-C7-C8 84° | 0.010 |
| 4 | N2-N3-C4-C5 67°; N3-C4-C5-C6 179°; C4-C5-C6-C7 -178°; C5-C6-C7-C8 -153° | 0.015 |
| 5 | N2-N3-C4-C5 178°; N3-C4-C5-C6 -60°; C4-C5-C6-C7 -61°; C5-C6-C7-C8 -148° | 0.022 |

### [SiH3]CCCBr

| conformer | shape | ΔE (eV) |
| --- | --- | --- |
| 1 | Si1-C2-C3-C4 180°; C2-C3-C4-Br5 66° | 0.000 |
| 2 | Si1-C2-C3-C4 -180°; C2-C3-C4-Br5 180° | 0.002 |
| 3 | Si1-C2-C3-C4 -59°; C2-C3-C4-Br5 -61° | 0.020 |
| 4 | Si1-C2-C3-C4 -69°; C2-C3-C4-Br5 -178° | 0.044 |
| 5 | Si1-C2-C3-C4 67°; C2-C3-C4-Br5 -77° | 0.088 |

14
[SiH3]CCCBr conformer 1, 0.000 eV
Si -0.1940 0.5058 -2.1133
C -0.6069 -0.0627 -0.3798
C 0.5564 0.1010 0.5953
C 0.2424 -0.3427 2.0087
Br -0.0708 -2.2645 2.1129
H 0.2444 1.9176 -2.0911
H -1.3701 0.3876 -2.9972
H 0.9059 -0.3110 -2.6661
H -0.9127 -1.1105 -0.4182
H -1.4735 0.4998 -0.0215
H 1.4331 -0.4430 0.2389
H 0.8433 1.1558 0.6534
H 1.0661 -0.1530 2.6886
H -0.6637 0.1200 2.3894

14
[SiH3]CCCBr conformer 2, 0.002 eV
Si -1.4462 -0.5223 -1.5761
C -0.2784 0.4951 -0.5239
C 0.3869 -0.3219 0.5876
C 1.3141 0.5493 1.4058
Br 2.1705 -0.4605 2.8336
H -2.0586 0.3126 -2.6283
H -2.5152 -1.0908 -0.7302
H -0.7102 -1.6331 -2.2134
H -0.8371 1.3294 -0.0909
H 0.4831 0.9363 -1.1726
H -0.3687 -0.7577 1.2432
H 0.9543 -1.1517 0.1633
H 2.1227 0.9559 0.8059
H 0.7827 1.3594 1.8959

14
[SiH3]CCCBr conformer 3, 0.020 eV
Si -0.9488 1.1887 -1.0514
C 0.2070 -0.2846 -0.9819
C 0.1733 -1.0928 0.3165
C 0.5139 -0.3042 1.5635
Br 2.3208 0.4257 1.4906
H -2.3327 0.7505 -0.7654
H -0.9057 1.7927 -2.3971
H -0.5802 2.2195 -0.0598
H 1.2243 0.0628 -1.1735
H -0.0533 -0.9412 -1.8156
H -0.8303 -1.5009 0.4708
H 0.8521 -1.9437 0.2440
H -0.1347 0.5549 1.7082
H 0.4943 -0.9274 2.4512

14
[SiH3]CCCBr conformer 4, 0.044 eV
Si 1.8370 0.1623 -0.4984
C 0.0688 -0.1335 -1.0482
C -1.0146 0.3760 -0.0872
C -1.0455 -0.4294 1.1938
Br -2.4563 0.1983 2.3781
H 2.0470 1.6062 -0.2667
H 2.7725 -0.3048 -1.5399
H 2.1420 -0.5563 0.7561
H -0.0729 -1.2007 -1.2399
H -0.0513 0.3627 -2.0143
H -0.8452 1.4267 0.1543
H -1.9944 0.3163 -0.5617
H -1.2602 -1.4779 1.0086
H -0.1267 -0.3459 1.7655

### [SiH3]CCC[C@H]1CO1

| conformer | shape | ΔE (eV) |
| --- | --- | --- |
| 1 | Si1-C2-C3-C4 178°; C2-C3-C4-C5 179°; C3-C4-C5-C6 -144° | 0.000 |
| 2 | Si1-C2-C3-C4 180°; C2-C3-C4-C5 63°; C3-C4-C5-C6 -153° | 0.011 |
| 3 | Si1-C2-C3-C4 178°; C2-C3-C4-C5 178°; C3-C4-C5-C6 92° | 0.017 |
| 4 | Si1-C2-C3-C4 -177°; C2-C3-C4-C5 -66°; C3-C4-C5-C6 -142° | 0.019 |
| 5 | Si1-C2-C3-C4 67°; C2-C3-C4-C5 62°; C3-C4-C5-C6 -150° | 0.022 |

19
[SiH3]CCC[C@H]1CO1 conformer 1, 0.000 eV
Si 1.4400 0.7720 2.8276
C 1.3860 0.4816 0.9810
C -0.0226 0.1978 0.4583
C -0.0640 0.0111 -1.0543
C -1.4479 -0.2931 -1.5412
C -1.6981 -1.2114 -2.6486
O -1.9138 -1.6246 -1.2954
H 0.9432 -0.4190 3.5471
H 2.8175 1.0579 3.2780
H 0.5794 1.9207 3.1812
H 2.0482 -0.3532 0.7356
H 1.8012 1.3596 0.4776
H -0.6912 1.0187 0.7337
H -0.4236 -0.7007 0.9326
H 0.2987 0.9173 -1.5474
H 0.5980 -0.8072 -1.3453
H -2.1990 0.4651 -1.3397
H -0.8549 -1.6830 -3.1382
H -2.5971 -1.1096 -3.2424

19
[SiH3]CCC[C@H]1CO1 conformer 2, 0.011 eV
Si 0.8957 -2.5073 1.5000
C 0.3680 -1.2326 0.2402
C 0.8536 0.1774 0.5861
C 0.4344 1.2345 -0.4328
C -1.0532 1.4006 -0.5251
C -1.7015 1.8730 -1.7453
O -1.7542 0.4907 -1.3822
H 0.3426 -2.1633 2.8277
H 0.4265 -3.8576 1.1293
H 2.3699 -2.5351 1.6142
H -0.7208 -1.2464 0.1565
H 0.7450 -1.5232 -0.7441
H 1.9427 0.1819 0.6701
H 0.4713 0.4659 1.5699
H 0.8695 2.1990 -0.1571
H 0.8137 0.9751 -1.4237
H -1.5676 1.5809 0.4150
H -1.0886 2.0907 -2.6115
H -2.6469 2.3959 -1.6873

19
[SiH3]CCC[C@H]1CO1 conformer 3, 0.017 eV
Si 0.1934 -3.1489 -0.3195
C 0.2934 -1.4060 -0.9902
C -0.2180 -0.3529 -0.0058
C -0.0846 1.0674 -0.5447
C -0.6251 2.0851 0.4148
C 0.2362 2.7199 1.4097
O -0.1797 3.4312 0.2398
H -1.2072 -3.4830 0.0138
H 0.6936 -4.1282 -1.3052
H 1.0012 -3.2609 0.9133
H -0.2772 -1.3514 -1.9213
H 1.3319 -1.1906 -1.2564
H 0.3319 -0.4278 0.9363
H -1.2656 -0.5547 0.2351
H 0.9653 1.2978 -0.7370
H -0.6110 1.1519 -1.4984
H -1.6831 2.0077 0.6465
H 1.2875 2.4588 1.4308
H -0.1829 3.0846 2.3382

19
[SiH3]CCC[C@H]1CO1 conformer 4, 0.019 eV
Si -1.0586 -2.6690 -1.2258
C -0.9921 -0.9551 -0.4800
C 0.2182 -0.7534 0.4360
C 0.2507 0.6129 1.1193
C 0.4391 1.7404 0.1488
C 1.2644 2.9013 0.4707
O 1.7589 1.8724 -0.3923
H 0.1454 -2.9148 -2.0461
H -2.2544 -2.8288 -2.0783
H -1.1044 -3.6836 -0.1515
H -0.9835 -0.2281 -1.2957
H -1.9164 -0.7816 0.0793
H 1.1408 -0.8791 -0.1352
H 0.2219 -1.5275 1.2067
H -0.6794 0.7709 1.6722
H 1.0709 0.6441 1.8389
H -0.3406 1.8792 -0.5926
H 1.7446 2.9499 1.4403
H 1.0747 3.8499 -0.0149